**Isomers (calculated, isolated molecules, 298.15 K)**

C12H16OS (±3 kJ/mol)

isomer	relative enthalpy (kJ/mol)
CC(C)(C)CC(=O)c1cccc(S)c1	0.0
C=C(C)CSCc1ccc(OC)cc1	107.9
C=CCCSCc1ccc(OC)cc1	128.0
CSCC(=O)c1cccc(C(C)C)c1	11.7
C=C[C@@H](CO)C[C@H](C=C)c1cccs1	168.6
C[C@@H](c1ccccc1)[C@H]1C[C@H](S)CO1	41.8

C16H18N6OS (±4 kJ/mol)

isomer	relative enthalpy (kJ/mol)
CNc1sc(NCc2cnnc3cccc(CN)c23)cc1/C=N/O	368.1
CCc1cncc2nc(C(=O)N[C@@H]3Cc4nscc4[C@@H]3NC)[nH]c12	0.0

C9H14OS (±0.9 kJ/mol)

isomer	relative enthalpy (kJ/mol)
C#C[C@@H]1C[C@]1(CCOC)SC	0.2
C#C[C@@H]1C[C@@]1(CCOC)SC	0.0

C11H9NO2 (±1 kJ/mol)

isomer	relative enthalpy (kJ/mol)
N#Cc1ccc(CC(=O)/C=C/O)cc1	33.4
N#Cc1ccc(CC(=O)/C=C\O)cc1	0.0

C7H10O5 (±2 kJ/mol)

isomer	relative enthalpy (kJ/mol)
CC(=O)O[C@@H]1C[C@H](C(=O)O)CO1	12.1
COC(=O)COC(=O)CC(C)=O	59.0
O=C(O)C(=O)/C=C\[C@@H](O)CCO	135.2
CC(=O)O/C=C/C(=O)OCCO	105.3
COC(=O)[C@@H]1C[C@@H](CO)C(=O)O1	59.5
COC(=O)CC(=O)/C=C(\O)CO	103.6
CC(=O)OC[C@@H](C=O)CC(=O)O	21.7
CC(=O)C[C@@H](OC(C)=O)C(=O)O	0.0

C11H16BrF3 (±1 kJ/mol)

isomer	relative enthalpy (kJ/mol)
C[C@@]12CC[C@H](C(F)(F)F)[C@@H]1CC[C@@H]2CBr	12.4
C[C@@]12CC[C@@H](C(F)(F)F)[C@H]1CC[C@@H]2CBr	56.9
C[C@@]12CC[C@@H](C(F)(F)F)[C@H]1CC[C@H]2CBr	50.3
C[C@@]12CC[C@@H](C(F)(F)F)[C@@H]1CC[C@H]2CBr	0.0

C12H17NOS2 (±1.1 kJ/mol)

isomer	relative enthalpy (kJ/mol)
c1nc2c(s1)CC[C@@H]2OC[C@@H]1CCCSC1	0.7
c1nc2c(s1)CC[C@@H]2OC[C@H]1CCCSC1	0.0

C13H13ClO2S (±3 kJ/mol)

isomer	relative enthalpy (kJ/mol)
CO[C@@](O)(Cc1ccc(Cl)cc1)c1cccs1	0.0
CS(=O)(=O)/C=C/C=C/C=C/c1ccc(Cl)cc1	115.0
Clc1ccc(COCOCc2cccs2)cc1	66.6
CS(=O)(=O)[C@H]1C=C[C@H](c2ccc(Cl)cc2)C=C1	60.9
C=C[C@@H](S/C=C\CC(=O)O)c1ccc(Cl)cc1	27.1
C=C[C@@H](OC(C)=O)S/C=C/c1ccc(Cl)cc1	48.1